Tautomeric equilibria (computed, isolated molecules, 298.15 K, ±1.2 to 3 kJ/mol)

| tautomer A | tautomer B | ΔH (A to B) (kJ/mol) | ΔG (A to B) (kJ/mol) |
| --- | --- | --- | --- |
| N#Cc1cccc2ccc(C(N)=O)cc12 | N#Cc1cccc2ccc(C(=N)O)cc12 | 51 | 52 |
| NCCOC(=O)NCF | NCCOC(O)=NCF | 77 | 76 |
| CCNC(=O)c1cccc(C2CC2)c1 | CCN=C(O)c1cccc(C2CC2)c1 | 59 | 60 |
| CSCC(=O)NCC(C)C | CSCC(O)=NCC(C)C | 59 | 60 |
| CSCC(=O)NCC(C)C | CSC=C(O)NCC(C)C | 83 | 83 |
| C=CCOC(=O)COC(F)(F)F | C=CCOC(O)=COC(F)(F)F | 104 | 103 |
| Cc1c[nH]c(C(=O)O)n1 | C=c1cnc(=C(O)O)[nH]1 | 187 | 185 |
| Cc1c[nH]c(C(=O)O)n1 | CC1=NC(=C(O)O)N=C1 | 92 | 91 |
| Cc1c[nH]c(C(=O)O)n1 | CC1=NC(C(=O)O)N=C1 | 96 | 94 |
| Cc1c[nH]c(C(=O)O)n1 | Cc1cnc(C(=O)O)[nH]1 | 1 | 1 |
| Oc1nc(-c2ccccc2)c[nH]1 | Oc1ncc(-c2ccccc2)[nH]1 | 4 | 4 |
| Oc1nc(-c2ccccc2)c[nH]1 | O=c1[nH]cc(-c2ccccc2)[nH]1 | -31 | -32 |
| CCC1CC(c2ccccc2)CCC1=O | CCC1=C(O)CCC(c2ccccc2)C1 | 38 | 37 |
| CCC1CC(c2ccccc2)CCC1=O | CCC1CC(c2ccccc2)CC=C1O | 44 | 43 |
| CSc1cccc(OCC(N)=O)c1 | CSc1cccc(OC=C(N)O)c1 | 105 | 104 |
| CSc1cccc(OCC(N)=O)c1 | CSc1cccc(OCC(=N)O)c1 | 54 | 54 |
| O=C1CC(C2CC2)CN1O | OC1=CC(C2CC2)CN1O | 92 | 92 |
| SC=C=CCS | S=CC=CCS | -68 | -65 |
| CC#CCC(N)=O | CC#CC=C(N)O | 69 | 70 |
| CC#CCC(N)=O | CC#CCC(=N)O | 49 | 50 |